# Computed bonds broken and formed (gas phase, 298.15 K, bond dissociation enthalpies in kcal/mol, ±0.5 kcal/mol)

CC(=O)CCC(=O)C#N + hydrogen fluoride (F) → CC(=O)CF + CC(=O)C#N: ΔH 15.4 kcal/mol
  broken: C-C in CC(=O)CCC(=O)C#N 79.5, F-H in hydrogen fluoride (F) 136.3
  formed: C-F in CC(=O)CF 104.7, C-H in CC(=O)C#N 95.7